Relaxed molecules: calculated positions (bohr); atoms in the order of the SMILES, hydrogens last

31
C11H17ClN2
C -5.879 1.799 -2.485
N -3.632 1.946 -0.918
C -3.800 4.101 0.769
C -1.349 2.128 -2.445
C -0.769 -0.287 -3.893
C -0.654 -2.567 -2.139
Cl -0.062 -5.344 -4.042
C 1.295 -2.307 -0.099
C 0.540 -1.976 2.398
C 2.301 -1.600 4.310
C 4.877 -1.553 3.756
N 6.654 -1.076 5.648
C 5.641 -1.879 1.249
C 3.872 -2.251 -0.645
H -6.066 3.448 -3.745
H -7.546 1.714 -1.280
H -5.846 0.100 -3.643
H -5.483 3.933 1.941
H -3.903 5.906 -0.264
H -2.148 4.147 1.994
H 0.218 2.529 -1.166
H -1.474 3.719 -3.788
H -2.171 -0.637 -5.362
H 1.051 -0.073 -4.840
H -2.493 -2.883 -1.286
H -1.455 -1.986 2.848
H 1.675 -1.341 6.240
H 6.084 -1.570 7.393
H 8.389 -1.758 5.275
H 7.636 -1.847 0.792
H 4.502 -2.536 -2.570

Bonds of each atom but hydrogen, with their lengths:
C1: N2 2.743, H15 2.084, H16 2.059, H17 2.056
N2: C1 2.743, C3 2.742, C4 2.753
C3: N2 2.742, H18 2.058, H19 2.082, H20 2.057
C4: N2 2.753, C5 2.875, H21 2.062, H22 2.086
C5: C4 2.875, C6 2.879, H23 2.061, H24 2.063
C6: C5 2.879, Cl7 3.418, C8 2.833, H25 2.052
Cl7: C6 3.418
C8: C6 2.833, C9 2.630, C14 2.635
C9: C8 2.630, C10 2.626, H26 2.045
C10: C9 2.626, C11 2.635, H27 2.045
C11: C10 2.635, N12 2.639, C13 2.641
N12: C11 2.639, H28 1.901, H29 1.901
C13: C11 2.641, C14 2.618, H30 2.047
C14: C8 2.635, C13 2.618, H31 2.045

Aromatic bonds: C8:C9, C8:C14, C9:C10, C10:C11, C11:C13, C13:C14

SMILES: CN(C)CC[C@@H](Cl)c1ccc(N)cc1


27
C10H14O3
C -3.271 -5.393 -2.789
O -2.061 -2.996 -2.893
C 0.556 -3.094 -3.046
O 1.626 -4.335 -0.957
O 1.304 -4.487 -5.155
C 1.468 -0.367 -3.268
C 0.988 1.151 -0.917
C -1.354 2.282 -0.465
C -1.788 3.620 1.747
C 0.089 3.869 3.588
C -0.405 5.345 5.962
C 2.417 2.733 3.140
C 2.863 1.397 0.915
H -5.268 -5.006 -2.528
H -2.569 -6.508 -1.209
H -2.988 -6.428 -4.546
H 1.410 -3.253 0.490
H 2.436 -5.774 -4.561
H 0.521 0.457 -4.898
H 3.485 -0.448 -3.668
H -2.840 2.088 -1.853
H -3.616 4.489 2.055
H 1.181 5.207 7.263
H -2.089 4.655 6.926
H -0.707 7.338 5.540
H 3.905 2.902 4.534
H 4.700 0.555 0.593

Bonds of each atom but hydrogen, with their lengths:
C1: O2 2.687, H14 2.051, H15 2.057, H16 2.059
O2: C1 2.687, C3 2.623
C3: O2 2.623, O4 2.655, O5 2.636, C6 2.884
O4: C3 2.655, H17 1.820
O5: C3 2.636, H18 1.814
C6: C3 2.884, C7 2.839, H19 2.057, H20 2.058
C7: C6 2.839, C8 2.640, C13 2.633
C8: C7 2.640, C9 2.621, H21 2.043
C9: C8 2.621, C10 2.641, H22 2.047
C10: C9 2.641, C11 2.839, C12 2.629
C11: C10 2.839, H23 2.056, H24 2.059, H25 2.059
C12: C10 2.629, C13 2.633, H26 2.046
C13: C7 2.633, C12 2.633, H27 2.046

Aromatic bonds: C7:C8, C7:C13, C8:C9, C9:C10, C10:C12, C12:C13

SMILES: COC(O)(O)Cc1ccc(C)cc1